# Deprotonation enthalpies (calculated, gas phase, 298.15 K, ±2 kJ/mol)

## CN(C)c1cc(CN)no1

ion formed: atom | deprotonation enthalpy (kJ/mol)
- CN(C)c1cc(C[NH-])no1: N | 1629

## COC(=O)c1cc(C(=O)O)no1

- COC(=O)c1cc(C(=O)[O-])no1: O | 1383

## COC(=O)c1cc(C(N)=O)on1

- COC(=O)c1cc(C([NH-])=O)on1: N | 1449

## COC(=O)c1cc(CN)on1

- COC(=O)c1cc(C[NH-])on1: N | 1598

## COC(=O)c1cc(CO)on1

- COC(=O)c1cc(C[O-])on1: O | 1503